**Bonds broken and formed (calculated, isolated molecules, 298.15 K, bond dissociation enthalpies in kJ/mol, ±2 kJ/mol)**

NCc1nccc(C(=O)O)n1 + C (methane) → COC(=O)c1ccnc(CN)n1 + [H][H] (hydrogen): ΔH 104.4 kJ/mol
  broken: O-H in NCc1nccc(C(=O)O)n1 472.6, C-H in C (methane) 438.0
  formed: O-C in COC(=O)c1ccnc(CN)n1 370.8, H-H in [H][H] (hydrogen) 435.4